Electron affinities of radicals, calculated (gas phase, 298.15 K, ±0.02 eV)

| radical | anion | electron affinity (eV) |
| --- | --- | --- |
| COC1C[C](N)C(=O)O1 | COC1C[C-](N)C(=O)O1 | 1.221 |
| COC1C[C](O)C(=O)O1 | COC1C[C-](O)C(=O)O1 | 1.364 |
| CO[C]1CC(O)OC1=O | CO[C-]1CC(O)OC1=O | 1.441 |
| COC1CC([NH])C(=O)O1 | COC1CC([NH-])C(=O)O1 | 1.533 |
| COC1CC([O])C(=O)O1 | COC1CC([O-])C(=O)O1 | 2.684 |